## Calculated conformers (gas phase, atoms numbered as in the SMILES, hydrogens last, machine-learned potential, ±0.4 kJ/mol)

### CC(=O)CCC(=O)SCC(C)=O

conformer,shape,ΔE (kJ/mol)
1,C1-C2-C4-C5 174°; C2-C4-C5-C6 -62°; C4-C5-C6-O7 -29°; C5-C6-S8-C9 -180°; C6-S8-C9-C10 96°,0.0
2,C1-C2-C4-C5 -169°; C2-C4-C5-C6 62°; C4-C5-C6-O7 22°; C5-C6-S8-C9 -179°; C6-S8-C9-C10 -64°,2.4
3,C1-C2-C4-C5 164°; C2-C4-C5-C6 -65°; C4-C5-C6-O7 -16°; C5-C6-S8-C9 177°; C6-S8-C9-C10 -64°,4.0
4,C1-C2-C4-C5 177°; C2-C4-C5-C6 -179°; C4-C5-C6-O7 -77°; C5-C6-S8-C9 -172°; C6-S8-C9-C10 62°,7.7
5,C1-C2-C4-C5 -146°; C2-C4-C5-C6 71°; C4-C5-C6-O7 -12°; C5-C6-S8-C9 179°; C6-S8-C9-C10 -66°,8.4

### C=C/C=C(/CCO)C(=O)C(C)=O

conformer,shape,ΔE (kJ/mol)
1,C1-C2-C3-C4 179°; C3-C4-C5-C6 -116°; C4-C5-C6-O7 -62°; C5-C6-O7-H21 169°; C3-C4-C8-O9 37°,0.0
2,C1-C2-C3-C4 -180°; C3-C4-C5-C6 94°; C4-C5-C6-O7 56°; C5-C6-O7-H21 -79°; C3-C4-C8-O9 127°; hydrogen bond O7-H···O12 2.07 Å,3.8
3,C1-C2-C3-C4 178°; C3-C4-C5-C6 -110°; C4-C5-C6-O7 -62°; C5-C6-O7-H21 168°; C3-C4-C8-O9 -112°,8.6
4,C1-C2-C3-C4 180°; C3-C4-C5-C6 -79°; C4-C5-C6-O7 61°; C5-C6-O7-H21 -76°; C3-C4-C8-O9 -24°,9.1
5,C1-C2-C3-C4 180°; C3-C4-C5-C6 -111°; C4-C5-C6-O7 -178°; C5-C6-O7-H21 68°; C3-C4-C8-O9 -150°,12.8

### C=C[C@H](C=O)c1ccc(OC)cc1

conformer,shape,ΔE (kJ/mol)
1,C1-C2-C3-C4 136°; C2-C3-C4-O5 -2°; C2-C3-C6-C7 -108°; C8-C9-O10-C11 0°,0.0
2,C1-C2-C3-C4 -124°; C2-C3-C4-O5 -12°; C2-C3-C6-C7 -108°; C8-C9-O10-C11 -180°,1.6
3,C1-C2-C3-C4 -18°; C2-C3-C4-O5 116°; C2-C3-C6-C7 41°; C8-C9-O10-C11 -180°,1.6
4,C1-C2-C3-C4 -17°; C2-C3-C4-O5 117°; C2-C3-C6-C7 -145°; C8-C9-O10-C11 -180°,1.7
5,C1-C2-C3-C4 -122°; C2-C3-C4-O5 -9°; C2-C3-C6-C7 72°; C8-C9-O10-C11 -180°,1.9

### CC(=O)Nc1nc(CSc2nncs2)cc(Cl)c1Br

conformer,shape,ΔE (kJ/mol)
1,C1-C2-N4-C5 0°; C2-N4-C5-N6 8°; N6-C7-C8-S9 -73°; C7-C8-S9-C10 -79°; C8-S9-C10-N11 -8°,0.0
2,C1-C2-N4-C5 -1°; C2-N4-C5-N6 -7°; N6-C7-C8-S9 76°; C7-C8-S9-C10 80°; C8-S9-C10-N11 9°,0.0
3,C1-C2-N4-C5 -1°; C2-N4-C5-N6 3°; N6-C7-C8-S9 -68°; C7-C8-S9-C10 -178°; C8-S9-C10-N11 1°,8.2
4,C1-C2-N4-C5 1°; C2-N4-C5-N6 -2°; N6-C7-C8-S9 77°; C7-C8-S9-C10 -179°; C8-S9-C10-N11 0°,8.5
5,C1-C2-N4-C5 -2°; C2-N4-C5-N6 0°; N6-C7-C8-S9 -102°; C7-C8-S9-C10 52°; C8-S9-C10-N11 -85°,10.6

### CCCN(C)/C=C/N(C)C

conformer,shape,ΔE (kJ/mol)
1,C1-C2-C3-N4 -178°; C2-C3-N4-C5 -67°; C3-N4-C6-C7 -145°; C6-C7-N8-C9 -8°,0.0
2,C1-C2-C3-N4 180°; C2-C3-N4-C5 -66°; C3-N4-C6-C7 -141°; C6-C7-N8-C9 2°,0.4
3,C1-C2-C3-N4 -56°; C2-C3-N4-C5 170°; C3-N4-C6-C7 -131°; C6-C7-N8-C9 135°,2.1
4,C1-C2-C3-N4 -63°; C2-C3-N4-C5 -60°; C3-N4-C6-C7 -152°; C6-C7-N8-C9 -137°,2.9
5,C1-C2-C3-N4 -66°; C2-C3-N4-C5 149°; C3-N4-C6-C7 1°; C6-C7-N8-C9 -2°,4.3

### CCCN(C)/C=C\N(C)C

conformer,shape,ΔE (kJ/mol)
1,C1-C2-C3-N4 -61°; C2-C3-N4-C5 163°; C3-N4-C6-C7 171°; C6-C7-N8-C9 -50°,0.0
2,C1-C2-C3-N4 -56°; C2-C3-N4-C5 -65°; C3-N4-C6-C7 -175°; C6-C7-N8-C9 55°,2.7
3,C1-C2-C3-N4 -179°; C2-C3-N4-C5 -72°; C3-N4-C6-C7 46°; C6-C7-N8-C9 -171°,2.9
4,C1-C2-C3-N4 57°; C2-C3-N4-C5 60°; C3-N4-C6-C7 56°; C6-C7-N8-C9 -176°,3.5